# Reaction enthalpies from bond strengths, calculated (isolated molecules, 298.15 K, bond dissociation enthalpies in kcal/mol, from a machine-learned potential, ±0.6 kcal/mol)

CC(=O)CCOCOCC(=O)O + N -> NCCOCOCC(=O)O + CC=O: ΔH 14.4 kcal/mol
  broken: C-C in CC(=O)CCOCOCC(=O)O 84.2, N-H in N 107.2
  formed: C-N in NCCOCOCC(=O)O 87.9, C-H in CC=O 89.1

CC(=O)NCOCOCN + Br -> NCBr + CC(=O)NCOCO: ΔH -5.1 kcal/mol
  broken: C-O in CC(=O)NCOCOCN 83.6, Br-H in Br 87.2
  formed: C-Br in NCBr 68.1, O-H in CC(=O)NCOCO 107.8

CC(=O)NCOCOC[N+](=O)[O-] + Br -> CBr + O=CNCOCOC[N+](=O)[O-]: ΔH 13.2 kcal/mol
  broken: C-C in CC(=O)NCOCOC[N+](=O)[O-] 90.0, Br-H in Br 87.2
  formed: C-Br in CBr 70.2, C-H in O=CNCOCOC[N+](=O)[O-] 93.8